**Enthalpies of homolysis (computed, isolated molecules, 298.15 K, from a machine-learned potential, ±0.02 eV)**

**CC(C)CC=CN=[N+]=[N-]**

| bond | radicals formed | enthalpy of homolysis (eV) |
| --- | --- | --- |
| C-C | isopropyl radical, C[CH]C + [CH2]C=CN=[N+]=[N-] | 3.071 |
| C-H | CC(C)[CH]C=CN=[N+]=[N-] + hydrogen atom, [H] | 3.613 |
| C-N | [CH]=CCC(C)C + [N]=[N+]=[N-] | 3.765 |
| C-C | methyl radical, [CH3] + C[CH]CC=CN=[N+]=[N-] | 3.856 |
| C-H | C[C](C)CC=CN=[N+]=[N-] + hydrogen atom, [H] | 4.219 |
| C-H | [CH2]C(C)CC=CN=[N+]=[N-] + hydrogen atom, [H] | 4.415 |
| C-C | [CH2]C(C)C + [CH]=CN=[N+]=[N-] | 4.483 |
| C-H | CC(C)CC=[C]N=[N+]=[N-] + hydrogen atom, [H] | 4.708 |
| C-H | CC(C)C[C]=CN=[N+]=[N-] + hydrogen atom, [H] | 4.809 |

**CC(C)CC=C[N+](=O)[O-]**

| bond | radicals formed | enthalpy of homolysis (eV) |
| --- | --- | --- |
| C-N | [CH]=CCC(C)C + O=[N+][O-] | 3.157 |
| C-C | isopropyl radical, C[CH]C + [CH2]C=C[N+](=O)[O-] | 3.170 |
| C-H | CC(C)[CH]C=C[N+](=O)[O-] + hydrogen atom, [H] | 3.662 |
| C-C | methyl radical, [CH3] + C[CH]CC=C[N+](=O)[O-] | 3.865 |
| C-H | C[C](C)CC=C[N+](=O)[O-] + hydrogen atom, [H] | 4.219 |
| C-H | [CH2]C(C)CC=C[N+](=O)[O-] + hydrogen atom, [H] | 4.424 |
| C-C | [CH2]C(C)C + [CH]=C[N+](=O)[O-] | 4.572 |
| C-H | CC(C)C[C]=C[N+](=O)[O-] + hydrogen atom, [H] | 4.730 |
| C-H | CC(C)CC=[C][N+](=O)[O-] + hydrogen atom, [H] | 5.072 |

**CC(C)CC=Cc1ccccc1**

| bond | radicals formed | enthalpy of homolysis (eV) |
| --- | --- | --- |
| C-C | isopropyl radical, C[CH]C + [CH2]C=Cc1ccccc1 | 2.997 |
| C-H | CC(C)[CH]C=Cc1ccccc1 + hydrogen atom, [H] | 3.537 |
| C-C | methyl radical, [CH3] + C[CH]CC=Cc1ccccc1 | 3.854 |
| C-H | C[C](C)CC=Cc1ccccc1 + hydrogen atom, [H] | 4.217 |
| C-C | [CH2]C(C)C + [CH]=Cc1ccccc1 | 4.396 |
| C-H | [CH2]C(C)CC=Cc1ccccc1 + hydrogen atom, [H] | 4.407 |
| C-H | CC(C)CC=[C]c1ccccc1 + hydrogen atom, [H] | 4.506 |
| C-H | CC(C)C[C]=Cc1ccccc1 + hydrogen atom, [H] | 4.670 |
| C-H | CC(C)CC=Cc1[c]cccc1 + hydrogen atom, [H] | 4.853 |
| C-H | CC(C)CC=Cc1c[c]ccc1 + hydrogen atom, [H] | 4.875 |
| C-H | CC(C)CC=Cc1cc[c]cc1 + hydrogen atom, [H] | 4.898 |
| C-C | [CH]=CCC(C)C + phenyl radical, [c]1ccccc1 | 5.058 |

**CC=CC#N**

| bond | radicals formed | enthalpy of homolysis (eV) |
| --- | --- | --- |
| C-H | [CH2]C=CC#N + hydrogen atom, [H] | 3.717 |
| C-C | methyl radical, [CH3] + [CH]=CC#N | 4.587 |
| C-H | CC=[C]C#N + hydrogen atom, [H] | 4.664 |
| C-H | C[C]=CC#N + hydrogen atom, [H] | 4.761 |
| C-C | [CH]=CC + [C]#N | 5.796 |